# Geometry and vibrations, computed (gas phase, Å, at the energy minimum)

## CN(C)[C@@H]1CC[C@H](C(F)F)C1=O, C8H13F2NO

25
C8H13F2NO
C -0.2376 2.1958 0.4887
N -0.1160 1.6409 -0.8523
C 0.9750 2.2774 -1.5760
C -0.0479 0.1969 -0.8883
C -1.3637 -0.5289 -0.6003
C -0.9485 -1.9699 -0.2740
C 0.3831 -1.8450 0.4778
C 0.2457 -1.8787 1.9794
F -0.6857 -0.9683 2.3867
F -0.1974 -3.0961 2.3860
C 0.9405 -0.4808 0.0655
O 1.9757 -0.0168 0.4776
H 0.6863 2.1087 1.0721
H -1.0378 1.6979 1.0325
H -0.4953 3.2504 0.4045
H 1.9523 2.1156 -1.1084
H 0.7860 3.3491 -1.6215
H 1.0048 1.8956 -2.5960
H 0.2798 -0.0934 -1.8942
H -2.0451 -0.4655 -1.4444
H -1.8522 -0.0789 0.2621
H -1.6985 -2.5010 0.3074
H -0.7882 -2.5303 -1.1947
H 1.1062 -2.6173 0.2156
H 1.1785 -1.6572 2.4942

Vibrational wavenumbers, cm⁻¹: 37, 73, 87, 136, 152, 192, 234, 241, 245, 286, 315, 367, 379, 449, 491, 527, 572, 621, 656, 723, 811, 853, 894, 914, 974, 993, 1046, 1063, 1073, 1107, 1121, 1127, 1143, 1161, 1186, 1196, 1210, 1232, 1269, 1300, 1322, 1334, 1347, 1354, 1393, 1403, 1415, 1444, 1473, 1488, 1498, 1503, 1512, 1519, 1532, 1791, 2994, 2997, 3004, 3064, 3078, 3082, 3087, 3088, 3115, 3118, 3123, 3128, 3140
Zero-point energy: 549.1 kJ/mol
Entropy at 298.15 K (vibrations below 60 cm^-1 counted as 60): 451.2 J/(mol K)
Rotational constants (GHz): 1.766, 0.605, 0.584

## CN(C)[C@@]1([N+](=O)[O-])CC[C@@H](CN[C@@H]2CCCOC2)[C@H](O)C1, C14H27N3O4

48
C14H27N3O4
C 3.0842 3.3348 1.1932
N 2.5664 1.9745 1.2993
C 3.4373 1.1843 2.1633
C 1.1479 1.8680 1.5356
N 0.8658 2.5768 2.9087
O 0.5610 3.7570 2.8959
O 1.1105 1.9392 3.9279
C 0.3516 2.5907 0.4534
C -1.1550 2.3609 0.5379
C -1.5254 0.8808 0.5671
C -1.2536 0.1975 -0.7677
N -1.6311 -1.2090 -0.7307
C -1.4991 -1.8938 -2.0085
C -2.3230 -3.1723 -2.0027
C -2.0630 -3.9777 -3.2706
C -0.5704 -4.1878 -3.4535
O 0.1258 -2.9540 -3.4732
C -0.0380 -2.2558 -2.2551
C -0.8039 0.2107 1.7285
O -1.3703 0.7748 2.9075
C 0.7068 0.4146 1.6661
H 4.1254 3.2709 0.8860
H 2.5467 3.9006 0.4405
H 3.0386 3.8817 2.1435
H 3.4292 1.5257 3.2048
H 4.4505 1.2747 1.7775
H 3.1648 0.1348 2.1364
H 0.7492 2.2216 -0.4935
H 0.5464 3.6571 0.4987
H -1.6293 2.8482 -0.3158
H -1.5428 2.8391 1.4362
H -2.5967 0.7968 0.7757
H -1.7895 0.7483 -1.5556
H -0.1931 0.2591 -1.0171
H -2.5937 -1.2789 -0.4201
H -1.8330 -1.2617 -2.8464
H -2.0356 -3.7574 -1.1239
H -3.3845 -2.9343 -1.9034
H -2.4517 -3.4427 -4.1391
H -2.5667 -4.9444 -3.2241
H -0.3490 -4.6755 -4.4002
H -0.1787 -4.8133 -2.6404
H 0.3135 -2.8643 -1.4115
H 0.5885 -1.3688 -2.3279
H -0.9919 -0.8641 1.6999
H -0.7962 0.5809 3.6528
H 1.1009 -0.1130 0.7955
H 1.1543 -0.0353 2.5489

Vibrational wavenumbers, cm⁻¹: 17, 21, 35, 52, 77, 87, 106, 125, 158, 166, 195, 215, 224, 226, 245, 251, 264, 294, 323, 333, 356, 366, 379, 400, 402, 411, 443, 446, 466, 489, 496, 522, 527, 543, 594, 624, 688, 740, 784, 794, 809, 833, 846, 876, 890, 898, 922, 937, 946, 969, 992, 993, 1002, 1024, 1050, 1054, 1069, 1082, 1099, 1125, 1130, 1132, 1133, 1145, 1165, 1169, 1183, 1191, 1196, 1205, 1208, 1230, 1243, 1259, 1275, 1298, 1302, 1312, 1318, 1326, 1331, 1342, 1350, 1351, 1371, 1372, 1384, 1387, 1392, 1404, 1408, 1413, 1422, 1426, 1450, 1454, 1478, 1480, 1484, 1493, 1496, 1498, 1501, 1502, 1506, 1508, 1514, 1520, 1526, 1527, 1584, 2942, 2946, 2980, 2985, 2986, 2998, 3021, 3024, 3041, 3051, 3052, 3059, 3064, 3068, 3073, 3092, 3102, 3105, 3105, 3109, 3110, 3125, 3143, 3158, 3166, 3495, 3822
Zero-point energy: 1115.0 kJ/mol
Entropy at 298.15 K (vibrations below 60 cm^-1 counted as 60): 622.2 J/(mol K)
Rotational constants (GHz): 0.635, 0.140, 0.129

## CN(C)[C@@]1([N+](=O)[O-])CC[C@H](CN[C@@H]2CCCOC2)[C@@H](O)C1, C14H27N3O4

48
C14H27N3O4
C 1.3541 -2.9744 -4.0287
N 0.6513 -3.4252 -2.8317
C -0.2393 -4.5292 -3.1717
C 0.0811 -2.3997 -1.9988
N -1.1617 -1.8236 -2.7670
O -2.2534 -2.3342 -2.5563
O -0.9482 -0.9839 -3.6298
C -0.4076 -2.9600 -0.6680
C -0.9194 -1.8855 0.2830
C 0.1062 -0.7854 0.5319
C -0.4810 0.2684 1.4621
N 0.5095 1.2821 1.8304
C -0.0198 2.3558 2.6681
C -0.9329 3.2861 1.8793
C -1.3019 4.4975 2.7301
C -0.0494 5.1559 3.2767
O 0.7307 4.2322 4.0191
C 1.1556 3.1606 3.2071
C 0.5241 -0.1901 -0.8087
O 1.5596 0.7647 -0.6899
C 1.0475 -1.2503 -1.7627
H 0.6900 -2.4935 -4.7564
H 2.1541 -2.2879 -3.7748
H 1.8012 -3.8498 -4.4949
H -1.0306 -4.2339 -3.8727
H 0.3579 -5.3088 -3.6392
H -0.7035 -4.9474 -2.2857
H -1.1874 -3.6975 -0.8249
H 0.4565 -3.4654 -0.2327
H -1.1978 -2.3550 1.2278
H -1.8330 -1.4432 -0.1241
H 0.9991 -1.2214 0.9980
H -1.3018 0.7660 0.9419
H -0.9116 -0.2168 2.3495
H 1.2563 0.8173 2.3375
H -0.5780 1.9547 3.5271
H -0.3945 3.6069 0.9824
H -1.8335 2.7681 1.5501
H -1.9296 4.1882 3.5682
H -1.8708 5.2183 2.1413
H -0.2877 5.9674 3.9604
H 0.5536 5.5598 2.4531
H 1.7996 2.5379 3.8287
H 1.7461 3.5331 2.3592
H -0.3665 0.2789 -1.2541
H 1.3455 1.2964 0.0947
H 1.3028 -0.7549 -2.6936
H 1.9587 -1.6795 -1.3415

Vibrational wavenumbers, cm⁻¹: 20, 26, 33, 40, 75, 89, 106, 129, 147, 165, 198, 205, 221, 228, 241, 242, 280, 300, 341, 354, 357, 369, 385, 393, 401, 406, 446, 468, 475, 485, 517, 524, 537, 571, 604, 633, 702, 741, 785, 822, 842, 850, 874, 879, 891, 897, 928, 940, 948, 978, 993, 999, 1028, 1061, 1068, 1071, 1074, 1090, 1104, 1120, 1127, 1134, 1147, 1152, 1160, 1175, 1184, 1191, 1198, 1208, 1213, 1243, 1256, 1263, 1280, 1303, 1305, 1311, 1327, 1332, 1334, 1339, 1350, 1354, 1370, 1373, 1380, 1389, 1395, 1399, 1410, 1414, 1420, 1430, 1452, 1476, 1481, 1484, 1491, 1494, 1496, 1500, 1500, 1502, 1505, 1507, 1514, 1519, 1521, 1526, 1583, 2954, 2956, 2962, 2982, 2983, 2985, 2996, 2998, 3028, 3033, 3042, 3057, 3065, 3068, 3082, 3084, 3089, 3095, 3101, 3104, 3113, 3146, 3150, 3164, 3169, 3476, 3589
Zero-point energy: 1116.0 kJ/mol
Entropy at 298.15 K (vibrations below 60 cm^-1 counted as 60): 620.1 J/(mol K)
Rotational constants (GHz): 0.852, 0.116, 0.115